# Deprotonation enthalpies (computed, gas phase, 298.15 K, from a machine-learned potential, ±0.5 kcal/mol)

## CSc1coc(O)n1

ion formed	atom	deprotonation enthalpy (kcal/mol)
CSc1coc([O-])n1	O	328.7

## O=CC(C[N+](=O)[O-])C1CCC1

ion formed	atom	deprotonation enthalpy (kcal/mol)
O=C[C-](C[N+](=O)[O-])C1CCC1	C	344.5
O=CC([CH-][N+](=O)[O-])C1CCC1	C	345.6

## CC(CCC(C)(C)C)S(C)(=O)=O

ion formed	atom	deprotonation enthalpy (kcal/mol)
[CH2-]S(=O)(=O)C(C)CCC(C)(C)C	C	365.6
C[C-](CCC(C)(C)C)S(C)(=O)=O	C	369.6

## CP(C)C=CC(O)c1cccs1

ion formed	atom	deprotonation enthalpy (kcal/mol)
CP(C)C=CC([O-])c1cccs1	O	358.5

## NC=O (formamide)

ion formed	atom	deprotonation enthalpy (kcal/mol)
[NH-]C=O	N	360.9